Distorted molecules: computed positions (bohr), displacements from the relaxed shape (bohr), forces (hartree/bohr, ±0.00018) and work on the way back, half of force times distance (hartree); atoms in the order of the SMILES, hydrogens last

## C=CC/C=C\OC

17
positions, displacements, forces, work
C -1.784 -0.119 -6.322 -0.101 0.070 -0.061 0.0838 -0.0385 0.0158 0.0061
C -0.380 -0.654 -4.181 0.067 -0.098 -0.081 -0.0944 0.0281 -0.0002 0.0045
C -1.502 -0.589 -1.518 0.133 -0.191 0.011 -0.0879 0.2095 -0.0981 0.0264
C -0.550 1.541 0.223 -0.069 -0.130 0.193 -0.0934 0.0806 -0.2385 0.0250
C 0.612 1.250 2.150 -0.139 -0.063 -0.048 0.1278 0.0582 0.2087 0.0157
O 1.067 -0.979 3.225 -0.028 0.045 0.008 0.0011 -0.0218 0.0291 0.0004
C 2.145 -0.897 5.789 0.005 0.085 0.110 -0.0421 -0.0797 -0.0369 0.0055
H -0.619 -0.612 -8.031 0.118 -0.298 0.035 -0.0238 0.0161 0.0098 0.0036
H -3.733 0.233 -6.421 -0.049 -0.004 -0.147 -0.0200 0.0061 0.0020 -0.0003
H 1.493 -1.108 -4.307 -0.066 -0.138 -0.167 0.0468 -0.0121 -0.0067 0.0002
H -3.849 0.120 -1.639 -0.189 0.186 0.109 0.0645 -0.0355 -0.0016 0.0095
H -1.232 -1.985 -0.556 0.166 0.202 -0.019 0.0190 -0.1755 0.0989 0.0171
H -0.657 3.599 -0.838 -0.044 0.008 -0.183 0.0023 -0.0534 0.0374 0.0037
H 1.558 3.205 3.374 -0.006 0.334 0.123 -0.0294 -0.0610 -0.0362 0.0123
H 2.403 -3.017 6.187 -0.002 -0.083 -0.057 -0.0086 0.0326 0.0015 0.0014
H 0.871 -0.064 7.129 0.007 -0.012 0.123 0.0029 0.0110 0.0043 -0.0002
H 3.927 -0.284 5.427 -0.035 -0.271 -0.263 0.0516 0.0353 0.0108 0.0071

Sum of the work: 0.1380 hartree. Energy above the relaxed shape: 0.1392 hartree

## C[Si](C)(C)COCOCCCl

28
positions, displacements, forces, work
C 3.384 -0.378 2.672 0.024 -0.019 0.083 0.0080 0.0001 -0.0757 0.0030
Si 0.135 -0.034 3.673 0.114 -0.101 0.039 -0.0398 0.0272 -0.0158 0.0040
C -1.011 -2.511 5.770 -0.029 0.071 0.032 0.0086 -0.0594 0.0008 0.0022
C -0.478 3.130 5.231 -0.089 -0.042 -0.013 0.0461 0.0001 0.0155 0.0022
C -1.992 -0.166 0.683 0.058 -0.153 -0.053 -0.0441 0.2196 0.1156 0.0211
O -1.403 2.070 -0.948 -0.077 0.029 -0.075 0.0340 -0.0207 0.0656 0.0041
C -2.460 1.934 -3.191 0.065 -0.043 0.028 -0.0583 0.0415 -0.0284 0.0032
O -1.670 0.045 -4.644 0.109 0.124 0.069 -0.0451 -0.0668 -0.0300 0.0076
C 0.722 0.017 -5.421 -0.088 -0.015 -0.036 0.0756 0.0136 0.0053 0.0035
C 1.267 -2.294 -7.211 -0.037 -0.067 -0.157 0.0503 0.0162 0.1141 0.0104
Cl 4.649 -2.220 -7.823 0.102 0.046 0.134 -0.0182 -0.0028 -0.0023 0.0011
H 4.654 -0.397 4.162 -0.015 -0.152 -0.017 0.0285 0.0050 0.0291 0.0008
H 3.717 -2.201 1.597 0.088 -0.011 -0.083 -0.0074 0.0171 0.0127 0.0009
H 3.920 1.166 1.177 0.041 0.060 -0.058 -0.0092 -0.0245 0.0322 0.0019
H -2.999 -2.306 6.300 -0.050 0.065 -0.023 0.0043 0.0028 0.0015 0.0000
H -0.862 -4.531 4.835 -0.067 -0.125 0.039 -0.0023 0.0387 0.0155 0.0020
H 0.192 -2.666 7.488 0.020 -0.024 0.043 -0.0108 0.0028 -0.0079 0.0003
H -2.379 3.474 5.885 -0.053 0.061 -0.022 -0.0049 -0.0011 0.0000 -0.0001
H 0.133 4.638 3.918 0.101 -0.076 -0.030 -0.0063 -0.0051 0.0065 0.0002
H 0.891 3.275 6.957 0.029 -0.068 0.083 -0.0253 -0.0014 -0.0273 0.0015
H -1.915 -1.673 -0.113 -0.094 0.137 0.153 0.0131 -0.1820 -0.1097 0.0215
H -4.121 0.212 1.229 -0.060 0.054 0.011 0.0378 -0.0123 -0.0046 0.0015
H -2.130 3.712 -4.224 -0.088 -0.045 -0.079 0.0023 0.0041 0.0076 0.0005
H -4.555 1.674 -3.050 0.013 -0.105 -0.049 0.0102 0.0009 -0.0001 0.0000
H 1.969 -0.013 -3.643 -0.045 0.023 0.067 -0.0056 -0.0058 -0.0285 0.0009
H 1.208 1.832 -6.396 -0.008 0.047 0.008 -0.0009 -0.0114 0.0012 0.0003
H 0.264 -2.066 -8.765 0.082 0.081 0.003 -0.0414 0.0005 -0.0756 0.0018
H 0.865 -3.969 -6.036 -0.050 0.006 0.020 0.0009 0.0030 -0.0171 0.0002

Sum of the work: 0.0967 hartree. Energy above the relaxed shape: 0.0896 hartree